Bond lengths and angles of CC(C)(CBr)c1ccccc1CO (calculated, isolated molecules, atoms numbered as in the SMILES, hydrogens last)

| bond | length (Å) |
| --- | --- |
| C1-C2 | 1.540 |
| C2-C3 | 1.532 |
| C2-C4 | 1.531 |
| C4-Br5 | 1.953 |
| C2-C6 | 1.535 |
| C6:C7 | 1.399 |
| C7:C8 | 1.389 |
| C8:C9 | 1.386 |
| C9:C10 | 1.386 |
| C10:C11 | 1.397 |
| C11-C12 | 1.509 |
| C12-O13 | 1.425 |
| C11:C6 | 1.412 |

| angle | value (degrees) |
| --- | --- |
| C1-C2-C3 | 106.5 |
| C1-C2-C4 | 107.4 |
| C1-C2-C6 | 110.0 |
| C3-C2-C4 | 107.2 |
| C3-C2-C6 | 112.5 |
| C4-C2-C6 | 112.9 |
| C2-C4-Br5 | 112.8 |
| C2-C6-C7 | 118.9 |
| C2-C6-C11 | 123.9 |
| C7-C6-C11 | 117.2 |
| C6-C7-C8 | 122.5 |
| C7-C8-C9 | 119.9 |
| C8-C9-C10 | 118.6 |
| C9-C10-C11 | 122.2 |